Computed reaction enthalpies from bond strengths (gas phase, 298.15 K, bond dissociation enthalpies in kJ/mol, machine-learned potential, ±2 kJ/mol)

COC1(C=O)CCCC1 + OO (hydrogen peroxide) -> O=CC1(O)CCCC1 + COO (methyl hydroperoxide)
Broken: C-O in COC1(C=O)CCCC1 305.3, O-O in OO (hydrogen peroxide) 209.5
Formed: C-O in O=CC1(O)CCCC1 358.2, O-O in COO (methyl hydroperoxide) 184.3
ΔH = 514.8 - 542.5 = -27.7 kJ/mol